# Computed enthalpies of homolysis (isolated molecules, 298.15 K, ±0.6 kcal/mol)

## Cc1cccc(C(=O)OCC(N)=O)c1

bond  radicals formed                     enthalpy of homolysis (kcal/mol)
N-H   Cc1cccc(C(=O)OCC([NH])=O)c1 + [H]   113.1
C-H   Cc1cc[c]c(C(=O)OCC(N)=O)c1 + [H]    113.1
C-H   Cc1c[c]cc(C(=O)OCC(N)=O)c1 + [H]    113.0
C-H   Cc1[c]ccc(C(=O)OCC(N)=O)c1 + [H]    112.7
C-H   Cc1[c]c(C(=O)OCC(N)=O)ccc1 + [H]    112.7
C-C   Cc1c[c]ccc1 + NC(=O)CO[C]=O         108.1
C-C   [CH3] + NC(=O)COC(=O)c1c[c]ccc1     103.9
C-N   Cc1cccc(C(=O)OC[C]=O)c1 + [NH2]     99.9
C-O   Cc1cccc([C]=O)c1 + NC(=O)C[O]       98.0
C-H   Cc1cccc(C(=O)O[CH]C(N)=O)c1 + [H]   92.6
C-H   [CH2]c1cccc(C(=O)OCC(N)=O)c1 + [H]  90.1
C-C   [CH2]OC(=O)c1cccc(C)c1 + N[C]=O     85.3
C-O   Cc1cccc(C([O])=O)c1 + [CH2]C(N)=O   84.4

## Cc1cccc(C(=O)OCC2CC2)c1

bond  radicals formed                    enthalpy of homolysis (kcal/mol)
C-H   Cc1cc[c]c(C(=O)OCC2CC2)c1 + [H]    113.9
C-H   Cc1[c]c(C(=O)OCC2CC2)ccc1 + [H]    113.5
C-H   Cc1c[c]cc(C(=O)OCC2CC2)c1 + [H]    112.7
C-H   Cc1[c]ccc(C(=O)OCC2CC2)c1 + [H]    112.6
C-H   Cc1cccc(C(=O)OCC2[CH]C2)c1 + [H]   109.0
C-H   Cc1cccc(C(=O)OC[C]2CC2)c1 + [H]    107.3
C-C   Cc1c[c]ccc1 + O=[C]OCC1CC1         107.2
C-C   [CH3] + O=C(OCC1CC1)c1c[c]ccc1     103.5
C-O   Cc1cccc([C]=O)c1 + [O]CC1CC1       100.0
C-C   [CH2]OC(=O)c1cccc(C)c1 + [CH]1CC1  98.6
C-H   Cc1cccc(C(=O)O[CH]C2CC2)c1 + [H]   95.7
C-H   [CH2]c1cccc(C(=O)OCC2CC2)c1 + [H]  89.9
C-O   Cc1cccc(C([O])=O)c1 + [CH2]C1CC1   86.8

## Cc1cccc(C(=O)OCC=O)c1

bond  radicals formed                  enthalpy of homolysis (kcal/mol)
C-H   Cc1cc[c]c(C(=O)OCC=O)c1 + [H]    114.1
C-H   Cc1[c]c(C(=O)OCC=O)ccc1 + [H]    113.5
C-H   Cc1c[c]cc(C(=O)OCC=O)c1 + [H]    113.0
C-H   Cc1[c]ccc(C(=O)OCC=O)c1 + [H]    112.7
C-C   Cc1c[c]ccc1 + O=[C]OCC=O         109.3
C-C   [CH3] + O=CCOC(=O)c1c[c]ccc1     103.8
C-O   Cc1cccc([C]=O)c1 + [O]CC=O       100.0
C-H   [CH2]c1cccc(C(=O)OCC=O)c1 + [H]  90.8
C-H   Cc1cccc(C(=O)OC[C]=O)c1 + [H]    89.5
C-H   Cc1cccc(C(=O)O[CH]C=O)c1 + [H]   87.9
C-C   [CH2]OC(=O)c1cccc(C)c1 + [CH]=O  80.5
C-O   Cc1cccc(C([O])=O)c1 + [CH2]C=O   79.6

## Cc1cccc(C(=O)OCCN)c1

bond  radicals formed                  enthalpy of homolysis (kcal/mol)
C-H   Cc1cc[c]c(C(=O)OCCN)c1 + [H]     113.7
C-H   Cc1[c]c(C(=O)OCCN)ccc1 + [H]     113.3
C-H   Cc1c[c]cc(C(=O)OCCN)c1 + [H]     112.8
C-H   Cc1[c]ccc(C(=O)OCCN)c1 + [H]     112.7
C-C   Cc1c[c]ccc1 + NCCO[C]=O          107.3
C-C   [CH3] + NCCOC(=O)c1c[c]ccc1      103.6
N-H   Cc1cccc(C(=O)OCC[NH])c1 + [H]    100.7
C-O   Cc1cccc([C]=O)c1 + NCC[O]        100.1
C-H   Cc1cccc(C(=O)O[CH]CN)c1 + [H]    98.0
C-O   Cc1cccc(C([O])=O)c1 + [CH2]CN    90.1
C-H   [CH2]c1cccc(C(=O)OCCN)c1 + [H]   90.0
C-H   Cc1cccc(C(=O)OC[CH]N)c1 + [H]    89.1
C-N   [CH2]COC(=O)c1cccc(C)c1 + [NH2]  86.9
C-C   [CH2]OC(=O)c1cccc(C)c1 + [CH2]N  82.6

## Cc1cccc(C(=O)OCCc2ccccc2)c1

bond  radicals formed                         enthalpy of homolysis (kcal/mol)
C-H   Cc1cc[c]c(C(=O)OCCc2ccccc2)c1 + [H]     114.1
C-H   Cc1[c]c(C(=O)OCCc2ccccc2)ccc1 + [H]     113.6
C-H   Cc1cccc(C(=O)OCCc2cc[c]cc2)c1 + [H]     112.8
C-H   Cc1c[c]cc(C(=O)OCCc2ccccc2)c1 + [H]     112.8
C-H   Cc1[c]ccc(C(=O)OCCc2ccccc2)c1 + [H]     112.6
C-H   Cc1cccc(C(=O)OCCc2c[c]ccc2)c1 + [H]     112.5
C-H   Cc1cccc(C(=O)OCCc2[c]cccc2)c1 + [H]     112.4
C-C   Cc1c[c]ccc1 + O=[C]OCCc1ccccc1          107.8
C-C   [CH2]COC(=O)c1cccc(C)c1 + [c]1ccccc1    104.1
C-C   [CH3] + O=C(OCCc1ccccc1)c1c[c]ccc1      103.6
C-O   Cc1cccc([C]=O)c1 + [O]CCc1ccccc1        100.7
C-H   Cc1cccc(C(=O)O[CH]Cc2ccccc2)c1 + [H]    98.4
C-O   Cc1cccc(C([O])=O)c1 + [CH2]Cc1ccccc1    90.4
C-H   [CH2]c1cccc(C(=O)OCCc2ccccc2)c1 + [H]   90.1
C-H   Cc1cccc(C(=O)OC[CH]c2ccccc2)c1 + [H]    89.4
C-C   [CH2]OC(=O)c1cccc(C)c1 + [CH2]c1ccccc1  77.9

## Cc1cccc(C(=O)OCCl)c1

bond  radicals formed                 enthalpy of homolysis (kcal/mol)
C-H   Cc1cc[c]c(C(=O)OCCl)c1 + [H]    113.9
C-H   Cc1[c]c(C(=O)OCCl)ccc1 + [H]    113.3
C-H   Cc1[c]ccc(C(=O)OCCl)c1 + [H]    112.7
C-H   Cc1c[c]cc(C(=O)OCCl)c1 + [H]    111.7
C-C   Cc1c[c]ccc1 + O=[C]OCCl         107.3
C-C   [CH3] + O=C(OCCl)c1c[c]ccc1     102.5
C-H   Cc1cccc(C(=O)O[CH]Cl)c1 + [H]   96.8
C-O   Cc1cccc([C]=O)c1 + [O]CCl       95.4
C-H   [CH2]c1cccc(C(=O)OCCl)c1 + [H]  88.7
C-O   Cc1cccc(C([O])=O)c1 + [CH2]Cl   84.6
C-Cl  [CH2]OC(=O)c1cccc(C)c1 + [Cl]   80.8